# Acidities (computed, gas phase, 298.15 K, machine-learned potential, ±0.5 kcal/mol)

## CN(C)CS(=O)(=O)NCBr

ion formed: atom | deprotonation enthalpy (kcal/mol)
CN(C)[CH-]S(=O)(=O)NCBr: C | 361.1

## C#CCC1C(=O)NC(=O)C1S

C#CCC1C(=O)[N-]C(=O)C1S: N | 332.9
C#CCC1C(=O)NC(=O)C1[S-]: S | 334.3
C#CCC1C(=O)NC(=O)[C-]1S: C | 345.5
C#CC[C-]1C(=O)NC(=O)C1S: C | 347.4
[C-]#CCC1C(=O)NC(=O)C1S: C | 363.0

## C=CC(OC(C)=O)c1ccc(C#N)cc1

C=CC(OC([CH2-])=O)c1ccc(C#N)cc1: C | 359.8